**Computed bond dissociation enthalpy by substituent (gas phase, 298.15 K, ±2 kJ/mol)**

substituent: molecule; product; bond dissociation enthalpy (kJ/mol)
- formyl: CSc1cccc(C(=O)NCC=O)c1; CSc1cccc(C(=O)N[CH]C=O)c1 + [H]; 332.9
- carbamoyl: CSc1cccc(C(=O)NCC(N)=O)c1; CSc1cccc(C(=O)N[CH]C(N)=O)c1 + [H]; 354.4
- nitro: CSc1cccc(C(=O)NC[N+](=O)[O-])c1; CSc1cccc(C(=O)N[CH][N+](=O)[O-])c1 + [H]; 365.8
- acetamido: CSc1cccc(C(=O)NCNC(C)=O)c1; CSc1cccc(C(=O)N[CH]NC(C)=O)c1 + [H]; 383.5
- mercapto: CSc1cccc(C(=O)NCS)c1; CSc1cccc(C(=O)N[CH]S)c1 + [H]; 384.3
- isopropyl: CSc1cccc(C(=O)NCC(C)C)c1; CSc1cccc(C(=O)N[CH]C(C)C)c1 + [H]; 389.8
- fluoro: CSc1cccc(C(=O)NCF)c1; CSc1cccc(C(=O)N[CH]F)c1 + [H]; 403.7
- acetoxy: CSc1cccc(C(=O)NCOC(C)=O)c1; CSc1cccc(C(=O)N[CH]OC(C)=O)c1 + [H]; 413.9

- H: C=CCC=N; C=C[CH]C=N + [H]; 337.3
- 4-methylphenyl: C=CCC(=N)c1ccc(C)cc1; C=C[CH]C(=N)c1ccc(C)cc1 + [H]; 341.5
- trimethylsilyl: C=CCC(=N)[Si](C)(C)C; C=C[CH]C(=N)[Si](C)(C)C + [H]; 344.0
- amino: C=CCC(=N)N; C=C[CH]C(=N)N + [H]; 352.6
- benzyl: C=CCC(=N)Cc1ccccc1; C=C[CH]C(=N)Cc1ccccc1 + [H]; 353.0
- methoxy: C=CCC(=N)OC; C=C[CH]C(=N)OC + [H]; 364.6